# Computed conformers (gas phase, atoms numbered as in the SMILES, hydrogens last, ±0.004 eV)

## C=CCc1cccc(Cc2ccc(Cl)cc2)c1

conformer: shape, ΔE (eV)
1: C1-C2-C3-C4 1°; C2-C3-C4-C5 90°; C7-C8-C9-C10 -126°; C8-C9-C10-C11 54°, 0.000
2: C1-C2-C3-C4 -1°; C2-C3-C4-C5 -89°; C7-C8-C9-C10 113°; C8-C9-C10-C11 -35°, 0.002
3: C1-C2-C3-C4 0°; C2-C3-C4-C5 90°; C7-C8-C9-C10 117°; C8-C9-C10-C11 116°, 0.006
4: C1-C2-C3-C4 -119°; C2-C3-C4-C5 -121°; C7-C8-C9-C10 116°; C8-C9-C10-C11 -46°, 0.008
5: C1-C2-C3-C4 118°; C2-C3-C4-C5 121°; C7-C8-C9-C10 118°; C8-C9-C10-C11 -44°, 0.009

## COc1oc(Cl)c2c1[C@@H](NC(=O)CNN)[C@@]2(Cl)C(C)(C)C

1: C1-O2-C3-O4 -177°; C8-C9-N10-C11 -155°; C9-N10-C11-O12 -1°; N10-C11-C13-N14 154°; C11-C13-N14-N15 -59°, 0.000
2: C1-O2-C3-O4 -177°; C8-C9-N10-C11 -149°; C9-N10-C11-O12 -7°; N10-C11-C13-N14 -33°; C11-C13-N14-N15 78°, 0.020
3: C1-O2-C3-O4 -178°; C8-C9-N10-C11 -151°; C9-N10-C11-O12 -3°; N10-C11-C13-N14 22°; C11-C13-N14-N15 -172°, 0.053
4: C1-O2-C3-O4 -51°; C8-C9-N10-C11 -150°; C9-N10-C11-O12 -11°; N10-C11-C13-N14 -23°; C11-C13-N14-N15 -76°, 0.075
5: C1-O2-C3-O4 -1°; C8-C9-N10-C11 -157°; C9-N10-C11-O12 -4°; N10-C11-C13-N14 -24°; C11-C13-N14-N15 166°, 0.128

## COc1oc(Cl)c2c1[C@@H](NC(=O)CNN)[C@]2(Cl)C(C)(C)C

1: C1-O2-C3-O4 180°; C8-C9-N10-C11 -161°; C9-N10-C11-O12 12°; N10-C11-C13-N14 25°; C11-C13-N14-N15 -175°, 0.000
2: C1-O2-C3-O4 -179°; C8-C9-N10-C11 -153°; C9-N10-C11-O12 7°; N10-C11-C13-N14 20°; C11-C13-N14-N15 85°, 0.029
3: C1-O2-C3-O4 7°; C8-C9-N10-C11 -169°; C9-N10-C11-O12 8°; N10-C11-C13-N14 64°; C11-C13-N14-N15 -66°, 0.082
4: C1-O2-C3-O4 6°; C8-C9-N10-C11 -163°; C9-N10-C11-O12 10°; N10-C11-C13-N14 27°; C11-C13-N14-N15 -170°, 0.088
5: C1-O2-C3-O4 10°; C8-C9-N10-C11 -158°; C9-N10-C11-O12 8°; N10-C11-C13-N14 -19°; C11-C13-N14-N15 165°, 0.110